**Electron affinities of radicals, calculated (isolated molecules, 298.15 K, ±0.02 eV)**

| radical | anion | electron affinity (eV) |
| --- | --- | --- |
| C=CC1CCCC([NH])N1 | C=CC1CCCC([NH-])N1 | 1.153 |
| C=CC1CCCC(N)[N]1 | C=CC1CCCC(N)[N-]1 | 1.211 |
| C#CC(=O)CC(=O)[C](C)C | C#CC(=O)CC(=O)[C-](C)C | 1.859 |
| O=C(O)[CH]C(=Cc1ccco1)C1CC1 | O=C(O)[CH-]C(=Cc1ccco1)C1CC1 | 2.056 |
| [CH2]C(=O)OCC=CC#N | [CH2-]C(=O)OCC=CC#N | 2.228 |
| [CH2]S(=O)(=O)c1ccc2ccc(O)nc2c1 | [CH2-]S(=O)(=O)c1ccc2ccc(O)nc2c1 | 2.534 |
| [CH2]C(=O)Oc1ccc(C(F)(F)F)cn1 | [CH2-]C(=O)Oc1ccc(C(F)(F)F)cn1 | 2.641 |
| C#CC(=O)[CH]C(=O)C(C)C | C#CC(=O)[CH-]C(=O)C(C)C | 3.175 |
| [C]#CCCN(C=O)CC=C | [C-]#CCCN(C=O)CC=C | 3.302 |
| CS(=O)(=O)c1ccc2ccc([O])nc2c1 | CS(=O)(=O)c1ccc2ccc([O-])nc2c1 | 3.469 |
| [O]C(=O)CC(=Cc1ccco1)C1CC1 | O=C([O-])CC(=Cc1ccco1)C1CC1 | 3.686 |
| [C]#CC(=O)CC(=O)C(C)C | [C-]#CC(=O)CC(=O)C(C)C | 4.000 |